Computed electron affinities of radicals (isolated molecules, 298.15 K, ±0.5 kcal/mol)

radical: anion; electron affinity (kcal/mol)
CCC=CC=CC=C[CH]C(=O)O: CCC=CC=CC=C[CH-]C(=O)O; 44.4
CCC=CC=CC=CCC([O])=O: CCC=CC=CC=CCC(=O)[O-]; 82.4
[O]C(=O)c1ccc(F)nc1: O=C([O-])c1ccc(F)nc1; 92.2
[CH2]C(=O)C=CCC1CC1: [CH2-]C(=O)C=CCC1CC1; 45.9
CP(C)C(=O)[CH]C(=O)C1CCC1: CP(C)C(=O)[CH-]C(=O)C1CCC1; 71.2
CP(C)C(=O)CC(=O)[C]1CCC1: CP(C)C(=O)CC(=O)[C-]1CCC1; 45.7